Calculated geometry (isolated molecules, Å, at the energy minimum)

**FC[C@@H]1COCO1, C4H7FO2**

Rotational constants (GHz): 5.843, 1.896, 1.630

14
FC[C@@H]1COCO1
F 0.2694 2.5521 -0.7276
C -0.3768 1.3502 -0.9816
O 1.0175 -1.2663 -0.0171
H -1.3914 1.5663 -1.3091
H 1.8057 0.6000 0.2889
C 0.9888 -0.0149 0.6537
H -0.4959 -2.4927 -0.6028
H 0.1645 0.8266 -1.7690
H 1.0815 -0.1589 1.7334
H -0.3954 -2.1782 1.1677
H -0.8434 1.0930 1.0976
O -1.1547 -0.6487 0.0183
C -0.3900 0.5259 0.2844
C -0.2798 -1.7543 0.1632

**Fc1ccc([C@@H]2COCO2)cc1, C9H9FO2**

Rotational constants (GHz): 3.033, 0.460, 0.432

21
Fc1ccc([C@@H]2COCO2)cc1
H -2.6113 -0.8071 0.5731
H -0.0783 2.5548 -2.9037
H -0.1332 -3.6642 1.6809
H 0.2088 -2.1330 2.5609
F 1.7404 3.7652 -1.5329
C -0.2433 -2.5829 1.6693
C -0.5428 -1.1498 -0.1057
H -1.0601 0.3482 -2.2894
O 0.3822 -2.0405 0.5165
O -1.6057 -2.2674 1.5927
H 2.4255 2.4062 0.5470
H -1.3366 -0.2100 1.6755
C 1.0974 0.7201 0.2903
C 0.1105 0.1402 -0.5049
C -0.3071 0.8002 -1.6571
H 1.4450 0.1973 1.1701
C -1.6181 -0.9972 0.9677
C 1.2055 2.5795 -1.1975
C 0.2340 2.0314 -2.0128
C 1.6545 1.9454 -0.0522
H -0.9672 -1.6366 -0.9876